# Computed reaction enthalpies from bond strengths (isolated molecules, 298.15 K, bond dissociation enthalpies in kJ/mol, from a machine-learned potential, ±2 kJ/mol)

CC(=O)OCNCC(C)C + Br → CC(=O)OCBr + CC(C)CN: ΔH 41.3 kJ/mol
  broken: C-N in CC(=O)OCNCC(C)C 368.0, Br-H in Br 364.7
  formed: C-Br in CC(=O)OCBr 276.8, N-H in CC(C)CN 414.6

CSCCc1cccc(C(F)(F)F)c1 + Cl → CCl + FC(F)(F)c1cccc(CCS)c1: ΔH 23.8 kJ/mol
  broken: C-S in CSCCc1cccc(C(F)(F)F)c1 309.3, Cl-H in Cl 431.1
  formed: C-Cl in CCl 349.7, S-H in FC(F)(F)c1cccc(CCS)c1 366.9